One bond to hydrogen stretched or pressed, calculated positions (Å) and forces (eV/Å, ±0.009). Atoms in the order of the SMILES, hydrogens last

molecule	bond	relaxed length (Å)	length (Å)	force on H, away from its neighbour (eV/Å)	energy above the relaxed shape (eV)
N#CCSSCCCO	C3–H11	1.08	1.41	-4.47	1.00
CS/C=C/c1ccc(F)cc1	C7–H18	1.08	1.40	-4.86	1.06
CC(C)(C)/C=C/[C@H]1C[C@@H]1Cl	C8–H23	1.08	1.00	3.86	0.15
FC(F)(F)O/C=C\C=C/Cc1ccccc1	C10–H22	1.09	1.31	-3.83	0.52

N#CCSSCCCO

atom	x (Å)	y (Å)	z (Å)	Fx (eV/Å)	Fy (eV/Å)	Fz (eV/Å)
N1	0.56	-2.38	-0.02	-0.01	-0.02	-0.04
C2	0.24	-1.97	1.01	0.18	0.19	0.32
C3	-0.15	-1.44	2.31	3.00	1.28	1.83
S4	-1.33	-0.05	2.23	0.25	-0.10	0.03
S5	-0.21	1.50	1.54	-0.05	0.00	0.00
C6	-0.81	1.74	-0.17	0.01	0.00	0.02
C7	-0.50	0.63	-1.16	0.02	0.01	-0.03
C8	0.99	0.47	-1.44	-0.03	-0.02	-0.01
O9	1.25	-0.59	-2.34	-0.01	0.02	0.02
H10	-0.66	-2.22	2.88	0.20	0.05	0.16
H11	1.00	-1.03	3.02	-3.58	-1.40	-2.29
H12	-0.32	2.67	-0.45	0.01	0.01	-0.01
H13	-1.88	1.93	-0.11	-0.01	0.01	0.00
H14	-0.91	-0.31	-0.79	-0.01	-0.01	0.01
H15	-1.01	0.86	-2.09	0.01	0.00	0.01
H16	1.37	1.38	-1.91	0.01	0.01	-0.01
H17	1.54	0.33	-0.50	0.01	-0.01	0.00
H18	1.09	-1.41	-1.86	0.00	-0.01	0.00

CS/C=C/c1ccc(F)cc1

atom	x (Å)	y (Å)	z (Å)	Fx (eV/Å)	Fy (eV/Å)	Fz (eV/Å)
C1	3.35	-1.60	2.19	0.00	-0.01	-0.03
S2	1.83	-2.41	1.65	0.00	0.01	0.01
C3	0.97	-1.03	1.01	0.00	0.00	0.00
C4	0.12	-1.13	-0.01	-0.01	0.02	-0.03
C5	-0.73	-0.05	-0.52	-0.01	0.07	0.04
C6	-1.29	-0.17	-1.80	-0.11	-0.12	-0.35
C7	-2.07	0.83	-2.35	-1.61	-0.48	-3.83
C8	-2.30	1.97	-1.60	-0.27	0.15	-0.38
F9	-3.06	2.95	-2.12	0.04	-0.01	0.06
C10	-1.78	2.13	-0.33	0.05	-0.07	0.02
C11	-1.00	1.12	0.21	0.01	-0.02	0.01
H12	3.95	-2.35	2.70	0.00	0.00	0.01
H13	3.91	-1.21	1.34	-0.01	0.00	0.00
H14	3.13	-0.79	2.89	-0.01	0.01	0.01
H15	1.13	-0.09	1.54	0.00	0.00	0.00
H16	0.04	-2.08	-0.53	0.00	-0.01	0.00
H17	-1.10	-1.07	-2.37	0.01	0.01	0.03
H18	-2.63	0.71	-3.63	1.92	0.45	4.44
H19	-1.99	3.03	0.23	-0.01	-0.01	-0.03
H20	-0.61	1.22	1.21	0.00	0.01	0.01

CC(C)(C)/C=C/[C@H]1C[C@@H]1Cl

atom	x (Å)	y (Å)	z (Å)	Fx (eV/Å)	Fy (eV/Å)	Fz (eV/Å)
C1	-0.66	-2.15	-1.39	0.02	-0.01	-0.01
C2	-0.57	-1.40	-0.06	-0.03	0.01	0.02
C3	0.35	-2.16	0.89	0.01	0.00	-0.02
C4	-1.96	-1.30	0.56	0.03	0.01	0.00
C5	-0.07	0.00	-0.34	0.01	-0.01	0.01
C6	1.02	0.58	0.15	0.01	0.02	-0.01
C7	1.45	1.96	-0.15	0.04	0.02	0.00
C8	0.50	3.01	-0.66	3.58	0.91	0.44
C9	1.00	3.08	0.74	0.05	0.01	0.01
Cl10	2.13	4.35	1.18	-0.01	-0.01	0.00
H11	-1.32	-1.63	-2.09	-0.01	0.01	0.00
H12	0.32	-2.25	-1.85	-0.01	0.00	0.00
H13	-1.07	-3.15	-1.23	0.00	0.00	0.00
H14	-0.04	-3.16	1.06	0.00	0.00	0.00
H15	0.43	-1.66	1.85	0.00	0.01	0.00
H16	1.35	-2.26	0.47	-0.01	0.00	0.00
H17	-1.93	-0.79	1.52	0.00	0.00	-0.01
H18	-2.64	-0.75	-0.09	-0.01	0.01	-0.01
H19	-2.38	-2.30	0.72	-0.01	-0.01	0.01
H20	-0.69	0.56	-1.03	-0.02	0.01	-0.01
H21	1.66	0.03	0.83	0.00	0.00	0.00
H22	2.47	2.07	-0.49	0.00	0.00	0.02
H23	-0.46	2.77	-0.79	-3.71	-0.96	-0.48
H24	0.89	3.73	-1.36	0.05	0.00	0.02
H25	0.32	2.85	1.55	0.00	0.00	-0.01

FC(F)(F)O/C=C\C=C/Cc1ccccc1

atom	x (Å)	y (Å)	z (Å)	Fx (eV/Å)	Fy (eV/Å)	Fz (eV/Å)
F1	1.96	5.69	0.95	0.00	0.00	-0.01
C2	1.86	4.66	1.77	0.02	-0.02	0.02
F3	3.08	4.27	2.12	-0.02	0.00	-0.01
F4	1.25	5.07	2.88	0.00	0.00	0.00
O5	1.17	3.69	1.14	0.00	0.01	-0.01
C6	0.95	2.54	1.87	-0.02	-0.01	-0.04
C7	0.21	1.56	1.37	-0.01	-0.01	0.01
C8	-0.43	1.60	0.06	0.01	-0.01	0.06
C9	-1.19	0.63	-0.47	-0.21	-0.07	-0.04
C10	-1.53	-0.69	0.15	-3.19	-0.25	0.03
C11	-0.94	-1.84	-0.63	-0.28	-0.05	-0.02
C12	0.43	-1.90	-0.87	0.03	0.09	0.04
C13	0.99	-2.96	-1.57	-0.04	-0.05	-0.01
C14	0.17	-3.99	-2.05	0.01	0.03	0.01
C15	-1.20	-3.93	-1.82	0.03	-0.03	-0.02
C16	-1.75	-2.87	-1.11	0.01	-0.01	-0.01
H17	1.43	2.50	2.84	0.01	0.00	0.03
H18	0.09	0.68	1.99	0.01	0.01	-0.01
H19	-0.26	2.50	-0.52	0.00	-0.02	-0.01
H20	-1.58	0.79	-1.47	0.01	-0.01	0.01
H21	-1.19	-0.73	1.18	-0.19	-0.02	0.01
H22	-2.83	-0.82	0.18	3.81	0.40	-0.06
H23	1.07	-1.10	-0.51	-0.01	-0.01	-0.01
H24	2.05	-2.99	-1.75	0.01	0.00	0.00
H25	0.60	-4.81	-2.60	0.00	0.00	0.00
H26	-1.84	-4.72	-2.19	0.01	0.01	0.01
H27	-2.81	-2.83	-0.94	0.01	0.01	0.00